Computed deprotonation enthalpies (isolated molecules, 298.15 K, ±3 kJ/mol):

**Cn1cnc2c(CC#CC3CCC3)cc(C[N+](=O)[O-])c(B(O)O)c21**

| ion formed | atom | deprotonation enthalpy (kJ/mol) |
| --- | --- | --- |
| Cn1cnc2c(CC#CC3CCC3)cc(C[N+](=O)[O-])c(B([O-])O)c21 | O | 1430 |

**NC1CNCNC1**

| ion formed | atom | deprotonation enthalpy (kJ/mol) |
| --- | --- | --- |
| NC1C[N-]CNC1 | N | 1608 |
| [NH-]C1CNCNC1 | N | 1616 |

**CS(=O)(=O)COC(=O)CCc1ccccc1**

| ion formed | atom | deprotonation enthalpy (kJ/mol) |
| --- | --- | --- |
| CS(=O)(=O)COC(=O)[CH-]Cc1ccccc1 | C | 1465 |
| [CH2-]S(=O)(=O)COC(=O)CCc1ccccc1 | C | 1502 |
| CS(=O)(=O)[CH-]OC(=O)CCc1ccccc1 | C | 1520 |